## Conformers, computed (gas phase, atoms numbered as in the SMILES, hydrogens last, ±0.1 kcal/mol)

### N[C@H](CCO)[C@@H]1CC[C@H]1O

| conformer | shape | energy above the lowest (kcal/mol) |
| --- | --- | --- |
| 1 | H11-N1-C2-C3 -64°; N1-C2-C3-C4 -61°; C2-C3-C4-O5 -71°; C3-C4-O5-H18 -32°; N1-C2-C6-C7 -73°; hydrogen bond O5-H···O10 2.09 Å | 0.00 |
| 2 | H11-N1-C2-C3 -67°; N1-C2-C3-C4 -64°; C2-C3-C4-O5 57°; C3-C4-O5-H18 -29°; N1-C2-C6-C7 160°; hydrogen bond O5-H···N1 1.93 Å | 0.61 |
| 3 | H11-N1-C2-C3 173°; N1-C2-C3-C4 59°; C2-C3-C4-O5 55°; C3-C4-O5-H18 63°; N1-C2-C6-C7 -67° | 0.74 |
| 4 | H11-N1-C2-C3 168°; N1-C2-C3-C4 52°; C2-C3-C4-O5 55°; C3-C4-O5-H18 177°; N1-C2-C6-C7 -70° | 1.32 |
| 5 | H11-N1-C2-C3 62°; N1-C2-C3-C4 61°; C2-C3-C4-O5 177°; C3-C4-O5-H18 175°; N1-C2-C6-C7 -63° | 1.77 |

### N[C@H](CCO)[C@@H]1CC[C@@H]1O

| conformer | shape | energy above the lowest (kcal/mol) |
| --- | --- | --- |
| 1 | H11-N1-C2-C3 -175°; N1-C2-C3-C4 62°; C2-C3-C4-O5 -68°; C3-C4-O5-H18 46°; N1-C2-C6-C7 50°; hydrogen bond N1-H···O10 2.26 Å; hydrogen bond O5-H···N1 1.97 Å | 0.00 |
| 2 | H11-N1-C2-C3 58°; N1-C2-C3-C4 176°; C2-C3-C4-O5 -57°; C3-C4-O5-H18 -180°; N1-C2-C6-C7 56°; hydrogen bond O10-H···N1 2.03 Å | 0.67 |
| 3 | H11-N1-C2-C3 75°; N1-C2-C3-C4 63°; C2-C3-C4-O5 -70°; C3-C4-O5-H18 44°; N1-C2-C6-C7 173°; hydrogen bond N1-H···O10 2.23 Å; hydrogen bond O5-H···N1 1.96 Å | 0.69 |
| 4 | H11-N1-C2-C3 63°; N1-C2-C3-C4 63°; C2-C3-C4-O5 -67°; C3-C4-O5-H18 46°; N1-C2-C6-C7 46°; hydrogen bond N1-H···O10 2.14 Å; hydrogen bond O5-H···N1 1.96 Å | 0.92 |
| 5 | H11-N1-C2-C3 -54°; N1-C2-C3-C4 175°; C2-C3-C4-O5 81°; C3-C4-O5-H18 177°; N1-C2-C6-C7 55°; hydrogen bond O10-H···N1 2.04 Å | 1.55 |

### N[C@H](CCO)O[C@]1(CO)CCC[C@@H]1C(F)F

| conformer | shape | energy above the lowest (kcal/mol) |
| --- | --- | --- |
| 1 | H17-N1-C2-C3 -61°; N1-C2-C3-C4 68°; C2-C3-C4-O5 -65°; C3-C4-O5-H24 -71°; N1-C2-O6-C7 -95°; hydrogen bond O9-H···N1 1.99 Å | 0.00 |
| 2 | H17-N1-C2-C3 -59°; N1-C2-C3-C4 71°; C2-C3-C4-O5 -63°; C3-C4-O5-H24 -174°; N1-C2-O6-C7 -94°; hydrogen bond N1-H···O5 2.22 Å; hydrogen bond O9-H···N1 1.91 Å | 0.19 |
| 3 | H17-N1-C2-C3 41°; N1-C2-C3-C4 -70°; C2-C3-C4-O5 66°; C3-C4-O5-H24 -173°; N1-C2-O6-C7 -81°; hydrogen bond N1-H···O5 2.11 Å; hydrogen bond O9-H···N1 1.84 Å | 0.31 |
| 4 | H17-N1-C2-C3 50°; N1-C2-C3-C4 180°; C2-C3-C4-O5 75°; C3-C4-O5-H24 -36°; N1-C2-O6-C7 -97°; hydrogen bond O5-H···O6 2.02 Å | 0.33 |
| 5 | H17-N1-C2-C3 56°; N1-C2-C3-C4 69°; C2-C3-C4-O5 -64°; C3-C4-O5-H24 -72°; N1-C2-O6-C7 -94°; hydrogen bond O9-H···N1 1.93 Å | 0.56 |

### N[C@H](CCO)O[C@@]1(CO)CCC[C@@H]1C(F)F

| conformer | shape | energy above the lowest (kcal/mol) |
| --- | --- | --- |
| 1 | H17-N1-C2-C3 53°; N1-C2-C3-C4 -66°; C2-C3-C4-O5 -72°; C3-C4-O5-H24 44°; N1-C2-O6-C7 -87°; hydrogen bond O5-H···O6 1.95 Å; hydrogen bond O9-H···N1 1.83 Å | 0.00 |
| 2 | H17-N1-C2-C3 43°; N1-C2-C3-C4 55°; C2-C3-C4-O5 53°; C3-C4-O5-H24 172°; N1-C2-O6-C7 -94°; hydrogen bond O9-H···N1 1.98 Å | 0.38 |
| 3 | H17-N1-C2-C3 -45°; N1-C2-C3-C4 -174°; C2-C3-C4-O5 71°; C3-C4-O5-H24 -22°; N1-C2-O6-C7 -102°; hydrogen bond O5-H···O6 1.94 Å; hydrogen bond O9-H···O5 1.91 Å | 0.50 |
| 4 | H17-N1-C2-C3 168°; N1-C2-C3-C4 177°; C2-C3-C4-O5 -61°; C3-C4-O5-H24 -63°; N1-C2-O6-C7 -98°; hydrogen bond N1-H···O9 2.22 Å | 1.75 |
| 5 | H17-N1-C2-C3 -176°; N1-C2-C3-C4 43°; C2-C3-C4-O5 45°; C3-C4-O5-H24 -72°; N1-C2-O6-C7 -95°; hydrogen bond N1-H···O9 2.07 Å | 2.08 |